Proton affinity by substituent, computed (gas phase, 298.15 K, ±0.6 kcal/mol)

substituent: molecule, product, proton affinity (kcal/mol)
fluoro: CC(=O)C(F)NC(=O)c1ccccc1, CC(=O)C(F)NC(=[OH+])c1ccccc1, 212.5
hydroxy: CC(=O)C(O)NC(=O)c1ccccc1, CC(=O)C(O)NC(=[OH+])c1ccccc1, 212.6
ethynyl: C#CC(NC(=O)c1ccccc1)C(C)=O, C#CC(NC(=[OH+])c1ccccc1)C(C)=O, 218.9
dimethylamino: CC(=O)C(NC(=O)c1ccccc1)N(C)C, CC(=O)C(NC(=[OH+])c1ccccc1)N(C)C, 225.6
acetamido: CC(=O)NC(NC(=O)c1ccccc1)C(C)=O, CC(=O)NC(NC(=[OH+])c1ccccc1)C(C)=O, 225.6

cyano: CS(=O)(=O)c1ccc(C#N)nn1, CS(=O)(=O)c1ccc(C#N)[nH+]n1, 197.2
trifluoromethyl: CS(=O)(=O)c1ccc(C(F)(F)F)nn1, CS(=O)(=O)c1ccc(C(F)(F)F)[nH+]n1, 200.8
bromo: CS(=O)(=O)c1ccc(Br)nn1, CS(=O)(=O)c1ccc(Br)[nH+]n1, 206.8
tert-butyl: CC(C)(C)c1ccc(S(C)(=O)=O)nn1, CC(C)(C)c1ccc(S(C)(=O)=O)n[nH+]1, 219.1
benzyl: CS(=O)(=O)c1ccc(Cc2ccccc2)nn1, CS(=O)(=O)c1ccc(Cc2ccccc2)[nH+]n1, 220.6